Geometry (computed, isolated molecules, Å, at the energy minimum)

C#Cc1c(/C=N/O)cc2cc(F)ccc2c1C=O, C14H8FNO2:

26
C14H8FNO2
C -2.158 0.825 -1.686
C 0.186 -0.026 -1.400
C -2.460 0.872 1.105
C 0.474 -0.102 -2.855
C 1.213 -0.409 -0.538
H -0.315 0.071 2.453
C -0.178 0.043 1.380
H 4.518 -1.556 -1.753
C -1.068 0.412 -0.873
H 3.090 -1.032 1.348
O -0.295 0.171 -3.753
H 1.490 -0.446 -3.089
F -4.634 1.668 0.791
H -2.049 0.809 -2.757
O 3.077 -1.272 3.681
C -3.468 1.257 0.274
C -1.236 0.441 0.539
C 2.481 -0.849 -1.044
H -4.169 1.560 -1.732
C 3.567 -1.226 -1.412
H -2.591 0.895 2.177
N 1.915 -0.871 3.025
C 1.029 -0.378 0.876
H 2.801 -1.307 4.599
C -3.337 1.241 -1.122
C 2.118 -0.792 1.766

Rotational constants (GHz): 0.574, 0.299, 0.197

C#Cc1c(/C=N\O)cc2cc(F)ccc2c1C=O, C14H8FNO2:

26
C14H8FNO2
C -1.140 -0.701 -0.016
C -1.197 0.711 -0.241
C 0.242 -2.703 0.341
O 3.786 0.371 0.975
C -0.029 4.067 -0.699
C 2.458 1.673 -0.277
H -0.022 5.119 -0.848
C 0.134 -1.309 0.128
C -0.897 -3.447 0.409
H -3.266 -1.083 -0.034
H 2.362 2.586 -0.849
C -2.471 1.455 -0.414
F -0.815 -4.770 0.609
H 2.262 -1.013 0.172
N 3.638 1.525 0.202
C -2.292 -1.528 0.069
H -3.041 -3.516 0.342
O -3.585 0.979 -0.390
C 1.308 -0.524 0.061
H -2.338 2.533 -0.578
H 1.211 -3.169 0.449
C -2.171 -2.879 0.277
C 1.259 0.833 -0.150
C -0.058 2.872 -0.526
H 4.685 0.464 1.298
C -0.022 1.455 -0.310

Rotational constants (GHz): 0.555, 0.335, 0.211

CP(C)[C@@H]1C(=O)OC[C@@H]1C=O, C7H11O3P:

22
C7H11O3P
H 1.947 0.810 -2.236
O 1.057 2.486 -1.575
C 1.600 0.721 -0.045
H 0.238 2.222 0.737
C 1.039 1.575 1.089
O -0.066 -1.500 2.164
H -1.543 -2.358 0.474
H -2.837 0.298 -0.782
H 2.654 0.492 0.138
C 1.526 1.388 -1.397
C -1.876 0.446 -0.289
H 1.381 -1.473 -0.126
H -0.676 -3.092 -0.889
H -2.295 -2.444 -1.141
H -1.584 1.484 -0.445
H -1.998 0.251 0.777
C 0.790 -0.582 0.076
O 0.513 0.655 2.055
H 1.793 2.179 1.583
C 0.370 -0.583 1.527
C -1.362 -2.298 -0.598
P -0.671 -0.678 -1.096

Rotational constants (GHz): 1.265, 0.940, 0.675

CSC/C=C/c1cccc(Br)c1, C10H11BrS:

23
C10H11BrS
C -2.325 -0.969 1.632
H -2.752 0.021 1.794
H 3.617 -1.302 -1.112
H 1.370 -1.668 -0.195
H -4.011 -1.232 -1.666
C 1.468 1.715 -0.044
H -2.414 -0.584 -1.248
C 3.530 0.832 -0.955
Br 3.399 3.662 -0.769
S -3.402 -1.906 0.510
C -0.933 -0.877 1.111
C 3.018 -0.455 -0.807
H 0.875 2.570 0.249
C 1.752 -0.661 -0.282
H -0.965 1.178 0.767
H 4.514 0.999 -1.365
C -0.384 0.265 0.682
H -2.361 -1.516 2.574
C 0.960 0.423 0.115
H -0.384 -1.810 1.056
C 2.738 1.903 -0.570
H -3.889 0.177 -0.598
C -3.422 -0.765 -0.881

Rotational constants (GHz): 1.564, 0.182, 0.172

CSC/C=C\c1cccc(Br)c1, C10H11BrS:

23
C10H11BrS
C -0.932 -1.797 0.975
C -1.269 1.057 -0.321
H 1.229 1.409 -3.245
C -0.054 2.454 -1.886
H 2.114 -0.049 1.293
C -0.948 -1.431 -0.314
C -0.955 2.305 -0.842
S 1.033 -1.540 2.847
H -1.997 0.971 0.473
H -1.138 -2.834 1.211
H 3.128 -1.425 1.769
C 2.125 -1.122 1.479
C -0.530 -0.951 2.137
H -0.413 0.097 1.873
Br -1.782 3.837 -0.109
H 1.836 -1.655 0.575
C 0.228 0.057 -1.917
H -1.153 -2.195 -1.055
H 0.689 -0.825 -2.342
H -1.256 -1.022 2.947
C 0.532 1.312 -2.425
H 0.173 3.435 -2.275
C -0.661 -0.086 -0.847

Rotational constants (GHz): 0.935, 0.286, 0.253

NCC/C=C/CS, C5H11NS:

18
C5H11NS
H -1.247 2.119 -2.142
S 2.372 -1.690 2.656
H 0.674 -0.983 -0.926
H 0.074 -2.009 2.375
H 0.157 1.946 -0.107
N -2.222 0.967 -0.718
H -2.107 0.093 -0.220
H 1.009 1.438 -1.568
H 3.167 -1.248 1.677
H -1.054 0.391 -2.427
H -3.099 0.910 -1.218
C -1.111 1.158 -1.645
H 0.914 -2.476 0.897
H 0.383 0.443 1.760
C 0.540 -0.377 1.067
C 0.502 -0.151 -0.248
C 0.843 -1.708 1.664
C 0.206 1.175 -0.876

Rotational constants (GHz): 6.835, 0.705, 0.669